## Electron affinities of radicals (calculated, gas phase, 298.15 K, machine-learned potential, ±0.4 kcal/mol)

radical: anion, electron affinity (kcal/mol)
C=C(C)C=CC[S]: C=C(C)C=CC[S-], 51.1
[C]#CCC=CSC: [C-]#CCC=CSC, 71.6